**Calculated conformers (isolated molecules, atoms numbered as in the SMILES, hydrogens last, from a machine-learned potential, ±0.1 kcal/mol)**

C/C=C\[C@](OCN)(c1nnsn1)[C@H]1CCC[C@H](S)[C@@H]1C:

conformer: shape | relative energy (kcal/mol)
1: C2-C3-C4-O5 -27°; C3-C4-O5-C6 -65°; C4-O5-C6-N7 172°; O5-C6-N7-H28 -61°; C3-C4-C8-N9 10°; C4 on C13 equatorial; S18 on C17 axial; C20 on C19 equatorial | 0.00
2: C2-C3-C4-O5 -30°; C3-C4-O5-C6 -58°; C4-O5-C6-N7 -132°; O5-C6-N7-H28 58°; C3-C4-C8-N9 -52°; C4 on C13 axial; S18 on C17 equatorial; C20 on C19 axial | 0.04
3: C2-C3-C4-O5 -28°; C3-C4-O5-C6 -82°; C4-O5-C6-N7 61°; O5-C6-N7-H28 -67°; C3-C4-C8-N9 20°; C4 on C13 equatorial; S18 on C17 axial; C20 on C19 equatorial | 1.50
4: C2-C3-C4-O5 -40°; C3-C4-O5-C6 -56°; C4-O5-C6-N7 -141°; O5-C6-N7-H28 -62°; C3-C4-C8-N9 -41° | 1.81
5: C2-C3-C4-O5 148°; C3-C4-O5-C6 -176°; C4-O5-C6-N7 169°; O5-C6-N7-H28 61°; C3-C4-C8-N9 49°; C4 on C13 axial; S18 on C17 equatorial; C20 on C19 axial | 4.31

CC(=O)C(=O)CC(=O)c1ccncc1:

1: C1-C2-C4-O5 -22°; C2-C4-C6-C7 -67°; C4-C6-C7-O8 -5°; C6-C7-C9-C10 180° | 0.00
2: C1-C2-C4-O5 13°; C2-C4-C6-C7 -143°; C4-C6-C7-O8 -113°; C6-C7-C9-C10 11° | 1.63
3: C1-C2-C4-O5 13°; C2-C4-C6-C7 -150°; C4-C6-C7-O8 -114°; C6-C7-C9-C10 -171° | 1.69
4: C1-C2-C4-O5 -1°; C2-C4-C6-C7 47°; C4-C6-C7-O8 -138°; C6-C7-C9-C10 -160° | 1.84

C[C@H](F)CS(C)(=O)=O:

1: C1-C2-C4-S5 -170°; C2-C4-S5-C6 -72° | 0.00
2: C1-C2-C4-S5 -72°; C2-C4-S5-C6 -171° | 1.60
3: C1-C2-C4-S5 55°; C2-C4-S5-C6 59° | 1.70
4: C1-C2-C4-S5 -85°; C2-C4-S5-C6 -75° | 1.99
5: C1-C2-C4-S5 -67°; C2-C4-S5-C6 91° | 2.61

C#C[C@H](CC=C)OC(C)=O:

1: C2-C3-C4-C5 180°; C3-C4-C5-C6 117°; C2-C3-O7-C8 -138°; C3-O7-C8-C9 -177° | 0.00
2: C2-C3-C4-C5 61°; C3-C4-C5-C6 114°; C2-C3-O7-C8 -154°; C3-O7-C8-C9 180° | 0.16
3: C2-C3-C4-C5 177°; C3-C4-C5-C6 -118°; C2-C3-O7-C8 -81°; C3-O7-C8-C9 178° | 0.37
4: C2-C3-C4-C5 69°; C3-C4-C5-C6 -117°; C2-C3-O7-C8 -154°; C3-O7-C8-C9 180° | 0.47
5: C2-C3-C4-C5 -60°; C3-C4-C5-C6 121°; C2-C3-O7-C8 -152°; C3-O7-C8-C9 179° | 0.77